# Vibrations (calculated, isolated molecules, harmonic)

## O=C1[C@H](Cc2ccccc2)CC[C@H]1CCl, C13H15ClO

Vibrational wavenumbers, cm⁻¹: 22, 36, 61, 70, 109, 138, 185, 214, 238, 265, 353, 367, 414, 460, 490, 498, 541, 575, 614, 629, 685, 712, 722, 741, 773, 808, 863, 867, 903, 911, 938, 960, 971, 993, 996, 1008, 1018, 1040, 1052, 1069, 1097, 1119, 1136, 1173, 1178, 1188, 1202, 1218, 1237, 1239, 1289, 1298, 1318, 1324, 1329, 1344, 1351, 1369, 1371, 1389, 1479, 1487, 1488, 1501, 1513, 1533, 1631, 1654, 1799, 3004, 3005, 3050, 3051, 3060, 3095, 3099, 3108, 3118, 3159, 3166, 3181, 3190, 3198, 3207
Zero-point energy: 157.6 kcal/mol
Entropy at 298.15 K (vibrations below 60 cm^-1 counted as 60): 489.6 J/(mol K)
Rotational constants (GHz): 1.264, 0.278, 0.266

## O=C1[C@H](CCl)CC[C@H]1c1cccs1, C10H11ClOS

Vibrational wavenumbers, cm⁻¹: 18, 26, 68, 100, 102, 178, 229, 256, 274, 332, 384, 476, 520, 533, 563, 588, 631, 671, 706, 707, 750, 758, 790, 841, 872, 885, 900, 914, 950, 982, 998, 1058, 1062, 1097, 1105, 1134, 1170, 1177, 1219, 1225, 1253, 1288, 1293, 1306, 1324, 1327, 1351, 1376, 1405, 1480, 1487, 1499, 1510, 1584, 1809, 3012, 3016, 3042, 3061, 3096, 3115, 3122, 3161, 3208, 3226, 3256
Zero-point energy: 118.4 kcal/mol
Entropy at 298.15 K (vibrations below 60 cm^-1 counted as 60): 462.6 J/(mol K)
Rotational constants (GHz): 1.519, 0.326, 0.312

## O=C1[C@H](CF)CC[C@H]1OC(F)(F)F, C7H8F4O2

Vibrational wavenumbers, cm⁻¹: 22, 35, 53, 101, 122, 176, 226, 235, 268, 326, 375, 449, 486, 531, 557, 581, 628, 653, 679, 741, 769, 885, 890, 906, 963, 980, 1001, 1022, 1101, 1137, 1154, 1179, 1188, 1197, 1204, 1264, 1279, 1309, 1313, 1325, 1329, 1334, 1370, 1416, 1422, 1503, 1512, 1516, 1827, 3046, 3051, 3061, 3070, 3071, 3125, 3130, 3134
Zero-point energy: 96.1 kcal/mol
Entropy at 298.15 K (vibrations below 60 cm^-1 counted as 60): 457.1 J/(mol K)
Rotational constants (GHz): 1.570, 0.448, 0.418